Electron affinities of radicals, computed (gas phase, 298.15 K, machine-learned potential, ±0.5 kcal/mol)

{"radical": "[NH]CC1CCC([N+](=O)[O-])C(c2ccccc2)C1", "anion": "[NH-]CC1CCC([N+](=O)[O-])C(c2ccccc2)C1", "electron_affinity_kcal_per_mol": 27.9}
{"radical": "CC([O])c1ccncc1", "anion": "CC([O-])c1ccncc1", "electron_affinity_kcal_per_mol": 57.3}
{"radical": "CC(C)(C)C1=C[N]C(F)=N1", "anion": "CC(C)(C)c1c[n-]c(F)n1", "electron_affinity_kcal_per_mol": 62.4}